Calculated geometry (gas phase, Å, at the energy minimum)

30
C7H16BN3O3
O 3.83 1.94 -0.85
C -1.80 -0.55 0.78
C -0.97 -1.85 0.66
H 4.77 2.11 -0.96
H -0.90 -2.39 1.61
H -2.63 -0.59 0.07
N 1.41 0.72 -0.62
O -1.79 -0.82 3.31
H -1.43 -2.53 -0.06
H -2.19 -0.51 4.13
H -1.34 1.41 -0.13
H 1.08 -1.23 1.02
H -3.78 0.98 1.64
H 2.50 -0.96 -1.23
C 0.18 -0.09 -0.56
C 0.42 -1.42 0.17
B -2.38 -0.25 2.22
C 2.56 0.10 -1.04
H 1.74 2.66 -0.54
C -0.39 -0.32 -1.96
H -1.32 -0.89 -1.91
N 3.74 0.57 -1.20
C -0.84 0.58 0.36
N 1.15 2.04 -1.08
H 0.31 -0.88 -2.58
H -0.30 0.98 1.22
H 1.48 2.12 -2.03
H -0.60 0.63 -2.44
O -3.41 0.62 2.45
H 0.89 -2.18 -0.45

Structure: C[C@]1(N(N)/C=N\O)CC[C@@H](B(O)O)C1

32
C8H10F3N5O5S
H -1.41 1.21 -2.67
N -0.34 0.42 -0.44
F 1.97 1.23 -4.20
N -0.85 -1.55 3.68
O 1.09 -5.04 3.23
C 1.46 1.07 1.10
H 2.00 0.63 1.94
C -0.80 1.99 -2.23
H -1.66 3.43 -3.88
C -0.73 1.79 -0.73
C 0.32 0.16 0.76
H -1.44 -1.22 4.42
H 1.11 2.05 1.39
C 0.70 1.18 -3.85
O -0.66 0.23 1.94
C 0.39 -1.77 1.89
S -1.52 3.61 -2.56
O 0.78 -1.21 0.70
H 0.02 2.48 -0.34
H 2.13 1.15 0.25
O 1.80 -4.15 1.38
H -1.70 2.04 -0.29
C 0.44 -2.92 2.68
N 1.16 -4.14 2.42
F -0.04 1.66 -4.86
F 0.35 -0.10 -3.70
H -1.98 -0.60 0.08
C -0.43 -0.93 2.56
H -1.01 -1.34 -1.01
N -1.41 -0.45 -0.75
O 0.55 1.89 -2.72
N -0.31 -2.79 3.78

Structure: C[C@]1(N(N)C[C@@H](S)OC(F)(F)F)Oc2[nH]nc([N+](=O)[O-])c2O1